Computed heats of reaction (gas phase, 298.15 K, machine-learned potential, ±2 kJ/mol)

| reaction | type | ΔH (kJ/mol) | Gibbs energy of reaction (kJ/mol) |
| --- | --- | --- | --- |
| BrN1CCCO1 + chlorine (ClCl) -> ClC1CCN(Br)O1 + hydrogen chloride (Cl) | chlorination of a saturated carbon | -126.0 | -123.5 |
| BrN1CCCO1 + chlorine (ClCl) -> ClC1CCON1Br + hydrogen chloride (Cl) | chlorination of a saturated carbon | -119.6 | -117.7 |
| C#CCN1CCCO1 + chlorine (ClCl) -> C#CCN1CCC(Cl)O1 + hydrogen chloride (Cl) | chlorination of a saturated carbon | -139.3 | -136.3 |
| C#CCN1CCCO1 + methane (C) -> acetylene (C#C) + CCN1CCCO1 | exchange of groups with methane | 17.7 | 18.0 |
| C#CN1CCCO1 + chlorine (ClCl) -> C#CN1CC(Cl)CO1 + hydrogen chloride (Cl) | chlorination of a saturated carbon | -116.7 | -113.4 |
| C#CN1CCCO1 + chlorine (ClCl) -> C#CN1CCC(Cl)O1 + hydrogen chloride (Cl) | chlorination of a saturated carbon | -131.7 | -128.8 |
| C1CC(N2CCCO2)C1 + chlorine (ClCl) -> ClC1CC(N2CCCO2)C1 + hydrogen chloride (Cl) | chlorination of a saturated carbon | -133.3 | -130.8 |
| C1CC(N2CCCO2)C1 + hydrogen ([H][H]) -> CCC(C)N1CCCO1 | opening of the four-membered ring with hydrogen | -144.7 | -113.4 |
| C1CON(C2CC2)C1 + hydrogen ([H][H]) -> CC(C)N1CCCO1 | opening of the three-membered ring with hydrogen | -161.4 | -127.6 |
| C1CON(C2CC2)C1 + chlorine (ClCl) -> ClC1(N2CCCO2)CC1 + hydrogen chloride (Cl) | chlorination of a saturated carbon | -127.6 | -124.7 |
| C1CON(C2CO2)C1 + chlorine (ClCl) -> ClC1(N2CCCO2)CO1 + hydrogen chloride (Cl) | chlorination of a saturated carbon | -124.8 | -121.0 |
| C1CON(C2CO2)C1 + chlorine (ClCl) -> ClC1OC1N1CCCO1 + hydrogen chloride (Cl) | chlorination of a saturated carbon | -135.8 | -132.2 |